Conformers (computed, gas phase, atoms numbered as in the SMILES, hydrogens last, ±0.004 eV)

CC(C)[C@H]1CCC[C@]2(C(N)=O)CCC[C@@H]12

| conformer | shape | relative energy (eV) |
| --- | --- | --- |
| 1 | C1-C2-C4-C5 29°; C7-C8-C9-N10 -169°; C8-C9-N10-H30 16°; C2 on C4 axial; C9 on C8 axial; C12 on C8 equatorial; C14 on C15 equatorial | 0.000 |
| 2 | C1-C2-C4-C5 52°; C7-C8-C9-N10 -173°; C8-C9-N10-H30 170°; C2 on C4 axial; C9 on C8 axial; C12 on C8 equatorial; C14 on C15 equatorial | 0.010 |
| 3 | C1-C2-C4-C5 91°; C7-C8-C9-N10 -27°; C8-C9-N10-H30 -170°; C2 on C4 axial; C9 on C8 axial; C12 on C8 equatorial; C14 on C15 equatorial | 0.010 |
| 4 | C1-C2-C4-C5 157°; C7-C8-C9-N10 -38°; C8-C9-N10-H30 -168° | 0.091 |
| 5 | C1-C2-C4-C5 153°; C7-C8-C9-N10 -159°; C8-C9-N10-H30 174° | 0.114 |

CC(C)[C@H]1CCC[C@@]2(C(N)=O)CCC[C@H]12

| conformer | shape | relative energy (eV) |
| --- | --- | --- |
| 1 | C1-C2-C4-C5 62°; C7-C8-C9-N10 50°; C8-C9-N10-H30 170°; C2 on C4 equatorial; C9 on C8 axial; C12 on C8 equatorial; C14 on C15 equatorial | 0.000 |
| 2 | C1-C2-C4-C5 -76°; C7-C8-C9-N10 51°; C8-C9-N10-H30 170°; C2 on C4 equatorial; C9 on C8 axial; C12 on C8 equatorial; C14 on C15 equatorial | 0.041 |
| 3 | C1-C2-C4-C5 158°; C7-C8-C9-N10 53°; C8-C9-N10-H30 170°; C2 on C4 equatorial; C9 on C8 axial; C12 on C8 equatorial; C14 on C15 equatorial | 0.092 |
| 4 | C1-C2-C4-C5 -75°; C7-C8-C9-N10 -135°; C8-C9-N10-H30 3°; C2 on C4 equatorial; C9 on C8 axial; C12 on C8 equatorial; C14 on C15 equatorial | 0.114 |
| 5 | C1-C2-C4-C5 -72°; C7-C8-C9-N10 -180°; C8-C9-N10-H30 -169°; C2 on C4 equatorial; C9 on C8 axial; C12 on C8 equatorial; C14 on C15 equatorial | 0.163 |

CC(C)[C@H]1CCC[C@H]2CCCCN[C@H]21

| conformer | shape | relative energy (eV) |
| --- | --- | --- |
| 1 | C1-C2-C4-C5 56°; C2 on C4 equatorial; C9 on C8 equatorial; N13 on C14 axial | 0.000 |
| 2 | C1-C2-C4-C5 -172°; C2 on C4 equatorial; C9 on C8 equatorial; N13 on C14 axial | 0.048 |
| 3 | C1-C2-C4-C5 -42°; C2 on C4 equatorial; C9 on C8 equatorial; N13 on C14 axial | 0.052 |
| 4 | C1-C2-C4-C5 -178°; C2 on C4 equatorial; C9 on C8 equatorial; N13 on C14 axial | 0.065 |
| 5 | C1-C2-C4-C5 63°; C2 on C4 equatorial; C9 on C8 equatorial; N13 on C14 axial | 0.114 |